Enthalpies of isomers, computed (gas phase, 298.15 K)

**C15H23N3O4S (±0.014 eV)**

isomer: ΔH relative to the lowest isomer listed (eV)
- Cc1ccc(O[C@@H](O)S(=O)(=O)N[C@]23CCCC[C@@H]2CCC3)nn1: 0.013
- Cc1ccc(O[C@@H](O)S(=O)(=O)N[C@@]23CCCC[C@@H]2CCC3)nn1: 0.000
- Cc1ccc(O[C@@H](O)S(=O)(=O)N[C@]23CCCC[C@H]2CCC3)nn1: 0.061
- Cc1ccc(O[C@@H](O)S(=O)(=O)N[C@@]23CCCC[C@H]2CCC3)nn1: 0.038

**C18H26Br2N2 (±0.014 eV)**

- C[C@@H]1CNC[C@H](/C=N/Cc2c(Br)cc(Br)cc2C(C)(C)C)C1: 0.068
- C[C@@H]1CNC[C@@H](/C=N\Cc2c(Br)cc(Br)cc2C(C)(C)C)C1: 0.281
- C[C@@H]1CNC[C@@H](/C=N/Cc2c(Br)cc(Br)cc2C(C)(C)C)C1: 0.000
- C[C@@H]1CNC[C@H](/C=N\Cc2c(Br)cc(Br)cc2C(C)(C)C)C1: 0.234

**C14H14ClNS (±0.03 eV)**

- Nc1ccc(CSCc2ccc(Cl)cc2)cc1: 0.000
- CN(/C=C/c1cccs1)Cc1ccc(Cl)cc1: 1.137

**C14H24N2 (±0.03 eV)**

- CCc1cnnc(C(C)(C)CC(C)(C)C)c1: 0.618
- c1ncc(CCCC2CCCCCCC2)[nH]1: 0.058
- CC(C)[C@@H]1CNCC[C@@H]2CCC[C@@H](C#N)[C@H]21: 0.000

**C10H19N3O5 (±0.012 eV)**

- C=C[C@@H](CCO)[C@@]1(C(N)=O)ON(CO)C[C@H]1NO: 0.114
- C=C[C@@H](CCO)[C@]1(C(N)=O)ON(CO)C[C@@H]1NO: 0.163
- C=C[C@@H](CCO)[C@@]1(C(N)=O)ON(CO)C[C@@H]1NO: 0.050
- C=C[C@@H](CCO)[C@]1(C(N)=O)ON(CO)C[C@H]1NO: 0.000

**C10H11NO (±0.01 eV)**

- COc1ccc(/C=C\C=N)cc1: 0.173
- COc1ccc(/C=C/C=N)cc1: 0.000

**C12H12N6O (±0.013 eV)**

- NN[C@@H]1NCc2ccccc2[C@H]1C#Cc1nnno1: 0.000
- NN[C@@H]1NCc2ccccc2[C@@H]1C#Cc1nnno1: 0.036

**C7H14O5S (±0.02 eV)**

- COC(CS(C)(=O)=O)(OC)[C@@H]1CO1: 2.674
- COC(C[C@@H]1CO1)(OC)S(C)(=O)=O: 2.711
- CC(=O)OC[C@@H](CCO)S(C)(=O)=O: 0.229
- CC(=O)OCCCCOS(C)(=O)=O: 0.000
- COC(CC(=O)O)(C[S@@](C)=O)OC: 0.949
- CO[C@@](O)(CC(C)=O)CS(C)(=O)=O: 0.553